Geometry (calculated, isolated molecules, Å, at the energy minimum):

44
C14H21N5O3S
H 1.28 0.79 2.73
H 1.10 3.05 -1.97
N -2.17 1.96 0.94
C 1.54 -1.90 2.23
H 1.30 -3.17 0.49
C -3.64 0.03 0.62
C 3.08 -1.02 0.57
H -0.02 4.35 -2.42
H -2.76 2.12 1.73
H -0.06 0.34 0.99
S 2.70 -0.57 -1.19
H -2.10 2.80 0.37
C -1.02 2.60 -1.81
O 3.10 0.30 3.18
C -4.00 -1.09 -0.09
C 0.68 -0.28 0.48
C 1.24 0.42 -0.74
N -0.92 1.25 -1.58
H -3.08 -2.43 -2.78
H 0.19 -1.21 0.16
H -0.04 -0.52 -2.19
H -4.14 0.27 1.55
N -2.36 -0.56 -1.74
H 2.21 -3.94 1.80
N 2.11 0.59 2.18
O -3.64 -2.44 -2.00
H 3.78 0.95 3.00
C 0.28 0.48 -1.92
O -2.03 3.23 -1.53
H 3.95 -0.44 0.86
H -4.78 -1.76 0.25
C -2.01 0.52 -1.04
H 3.67 -2.91 0.02
H 2.14 -1.90 3.14
H 0.76 0.92 -2.79
C 2.03 -3.00 1.29
H 1.57 1.42 -0.47
N 3.29 -2.43 0.82
C -2.62 0.88 0.17
C 1.84 -0.63 1.42
C -3.31 -1.34 -1.27
C 0.16 3.28 -2.46
H 0.49 -1.98 2.48
H 0.24 2.98 -3.50

Structure: CC(=O)N(C[C@H]1C[C@@]2(NO)CCN[C@H]2S1)c1nc(O)ccc1N

44
C14H21N5O3S
H 1.10 0.69 0.38
N 0.34 2.52 -1.45
C 0.17 0.88 0.91
C 2.11 -1.80 -1.33
O -2.34 -1.56 1.91
C -1.90 4.43 -1.17
H -0.79 -4.12 1.01
H 1.65 -0.39 -2.48
C -1.38 -2.08 1.38
H -0.85 0.09 -0.83
H -2.86 4.83 -0.86
N 1.11 -1.43 -0.55
C -0.96 3.20 0.49
H -0.02 4.72 -0.42
N -0.12 -1.53 1.44
H -1.93 3.06 0.97
H -0.86 0.01 2.60
H -1.92 2.73 -2.61
C -0.93 2.27 -0.73
H -1.25 -3.22 -0.43
C 2.98 -2.84 -0.99
H -2.51 -3.74 0.71
C -1.49 -3.38 0.62
C 0.94 -2.03 0.63
C -0.99 0.89 -0.11
S 0.32 2.59 1.62
O 0.49 1.47 -2.44
H 0.95 -3.16 2.93
C 2.78 -3.47 0.22
H -3.01 2.53 -1.23
H 3.77 -3.13 -1.66
H 2.32 -4.10 2.73
H 3.42 -4.29 0.51
O 2.28 -1.12 -2.48
C -2.04 2.91 -1.54
H -1.54 5.03 -2.01
H 1.11 2.36 -0.81
H 0.57 1.97 -3.26
H 0.90 -0.16 2.65
H -1.94 0.75 0.40
C 1.75 -3.06 1.08
N -0.94 4.56 -0.03
C 0.02 -0.18 2.00
N 1.50 -3.72 2.28

Structure: CC(=O)N(C[C@H]1C[C@@]2(NO)CCN[C@@H]2S1)c1nc(O)ccc1N

49
C19H26ClNOS
C -1.42 -0.65 -3.34
H -1.11 -2.91 0.71
C -2.06 -0.30 0.24
H 2.55 0.68 -3.22
H -0.58 -1.87 -1.46
C -1.41 -2.83 3.59
C 3.98 1.06 -1.67
C -2.61 0.17 1.57
C 1.52 0.76 -1.33
C -0.24 0.22 -2.94
C 1.33 2.28 -1.32
H 4.23 0.69 -0.68
H 2.48 4.01 -0.77
N 0.33 -0.00 -1.72
C -1.54 -1.91 2.54
C -0.70 -2.09 1.30
H 0.11 3.98 -0.21
H 2.86 -0.71 -2.18
C 2.73 0.37 -2.19
C -2.45 -0.86 2.66
H 0.31 -2.39 1.59
H -2.07 -3.45 5.53
H 4.72 3.03 -1.25
C 2.60 2.93 -0.78
C 0.04 -1.17 -0.90
Cl 5.38 0.61 -2.69
H 0.99 -1.69 -0.69
C 3.81 2.56 -1.64
H -3.66 0.45 1.48
H -3.93 0.05 3.91
O 0.17 1.09 -3.69
H 1.73 0.46 -0.30
C -3.22 -0.76 3.82
C -0.65 -0.84 0.43
H -1.86 -0.20 -4.23
H -0.06 -0.07 0.94
S -0.11 2.66 -0.28
H -3.70 -1.59 5.74
H -2.16 -0.72 -2.56
H -2.69 -1.11 -0.16
H -0.70 -3.64 3.49
H 1.13 2.61 -2.33
C -2.18 -2.73 4.74
H -2.07 1.08 1.87
H -2.07 0.52 -0.48
H 3.67 2.92 -2.66
H 2.76 2.62 0.25
C -3.10 -1.68 4.85
H -1.08 -1.65 -3.59

Structure: CC(=O)N(C[C@H]1CCc2ccccc2C1)[C@H]1C[C@@H](Cl)CC[C@@H]1S

41
C17H19N3O2
H -1.56 0.04 -2.67
H 1.89 -2.49 -1.81
H -1.20 -3.18 0.55
C -1.28 2.95 0.86
O -2.30 2.35 1.15
H 2.10 0.98 -2.79
C 0.52 3.30 -0.89
H -2.28 -1.58 -2.85
O -0.34 -2.85 -1.93
H -2.71 0.01 3.00
C -0.27 1.07 -0.38
H -2.28 -0.77 -1.28
C -1.71 -0.92 -2.20
C -1.06 -2.34 1.21
C -0.32 2.45 -0.16
C 0.60 0.54 -1.32
H -0.92 0.43 0.20
C -2.14 -1.66 1.76
H 3.38 -2.10 0.13
C -0.42 -1.63 -1.87
N 0.67 -0.86 -1.53
C 1.45 -2.59 0.94
H -0.01 4.47 1.42
H -0.35 0.64 3.45
N -0.96 4.15 1.44
H -3.15 -1.98 1.54
H 2.43 -0.71 0.62
C 1.39 2.76 -1.83
H 2.72 -0.94 -1.85
C 2.37 -1.68 0.13
C 1.43 1.39 -2.05
H -1.54 4.44 2.21
H 2.03 3.41 -2.41
H 1.14 -3.45 0.34
H 2.01 -2.97 1.80
N 0.47 -0.85 2.29
C -0.58 -0.21 2.81
H 0.47 4.37 -0.75
C 0.24 -1.90 1.49
C 1.96 -1.52 -1.33
C -1.90 -0.57 2.57

Structure: CC(=O)N(CCCc1ccccn1)c1cccc(C(N)=O)c1

39
C13H18N6O2
H -0.80 0.10 -1.90
H -3.97 1.50 -0.90
C -2.30 -3.63 0.07
C 2.24 -0.77 -0.41
O 0.12 1.30 1.42
H -2.41 -0.39 2.28
H 0.24 1.13 -0.92
C 3.63 3.97 0.30
H 1.82 1.78 0.74
H 2.72 4.50 0.01
C -0.61 0.32 1.33
N -0.81 -0.32 0.13
C -0.08 0.10 -1.08
H -1.28 0.51 3.32
H 0.72 -1.83 -1.52
N -3.32 0.77 -0.71
C -3.33 -2.84 -0.35
H -2.34 -4.70 0.18
H 1.47 -0.51 -2.40
N 2.65 1.66 0.18
N 4.12 0.69 -1.13
H -2.42 0.98 -0.31
C 3.01 0.50 -0.45
N 4.50 2.01 -0.94
H 4.48 4.47 -0.14
C 3.61 2.56 -0.16
H 3.71 4.03 1.39
C -3.81 -0.49 -0.75
O -4.93 -0.77 -1.10
C -1.57 -1.50 0.05
H -0.21 -3.07 0.66
C -1.19 -2.78 0.32
H 2.94 -1.57 -0.65
H -4.34 -3.06 -0.65
N -2.90 -1.52 -0.37
H 1.86 -0.95 0.60
C -1.37 -0.21 2.51
H -0.94 -1.16 2.83
C 1.09 -0.81 -1.42

Structure: CC(=O)N(CCCc1nnc(C)[nH]1)c1cccn1C(N)=O

34
C11H13N7O2S
H -2.67 0.60 3.90
H 2.38 -2.08 -0.07
C 2.52 -0.05 0.59
C -1.06 -0.75 1.12
C 1.71 -1.30 0.29
C 0.88 -1.21 -2.05
O 0.01 -0.99 -2.88
N -5.64 0.34 1.73
H 1.26 -1.69 1.20
N 1.31 1.84 -1.26
H 2.43 1.90 1.48
H 3.02 -0.91 -2.10
N -0.54 3.08 -1.41
N 0.45 2.55 -2.03
N -3.20 -0.05 2.20
H -3.60 0.43 -0.68
H -1.51 -0.29 -2.00
C -4.51 0.19 1.93
H 3.25 -0.32 1.36
H 2.52 -2.61 -2.16
C 1.73 1.16 1.08
C 2.27 -1.60 -2.49
C -2.69 0.05 -0.24
H -0.54 -1.06 2.00
H 2.28 -1.56 -3.57
O -2.70 1.02 3.04
S -0.49 2.72 0.22
H 1.06 0.89 1.90
C 0.94 1.84 0.00
N -1.61 -0.29 -0.99
H 3.09 0.25 -0.29
C -2.38 -0.23 1.07
N 0.64 -1.14 -0.70
C -0.61 -0.77 -0.19

Structure: CC(=O)N(CCCc1nnns1)c1cc(N(O)C#N)c[nH]1